## Computed conformers (isolated molecules, atoms numbered as in the SMILES, hydrogens last, from a machine-learned potential, ±0.4 kJ/mol)

### CO[C@H]1CCS[C@@H]1[C@H](C)NC(=O)c1c[nH]cn1

| conformer | shape | relative energy (kJ/mol) |
| --- | --- | --- |
| 1 | C1-O2-C3-C4 89°; S6-C7-C8-C9 65°; C7-C8-N10-C11 -102°; C8-N10-C11-O12 -1°; N10-C11-C13-C14 179° | 0.00 |
| 2 | C1-O2-C3-C4 163°; S6-C7-C8-C9 61°; C7-C8-N10-C11 -100°; C8-N10-C11-O12 -4°; N10-C11-C13-C14 178° | 0.02 |
| 3 | C1-O2-C3-C4 167°; S6-C7-C8-C9 -67°; C7-C8-N10-C11 -71°; C8-N10-C11-O12 -3°; N10-C11-C13-C14 179° | 7.06 |
| 4 | C1-O2-C3-C4 164°; S6-C7-C8-C9 -68°; C7-C8-N10-C11 -147°; C8-N10-C11-O12 3°; N10-C11-C13-C14 -179° | 14.23 |

### CO[C@H]1CCS[C@@H]1[C@@H](C)NC(=O)c1c[nH]cn1

| conformer | shape | relative energy (kJ/mol) |
| --- | --- | --- |
| 1 | C1-O2-C3-C4 78°; S6-C7-C8-C9 61°; C7-C8-N10-C11 99°; C8-N10-C11-O12 -6°; N10-C11-C13-C14 179° | 0.00 |
| 2 | C1-O2-C3-C4 166°; S6-C7-C8-C9 -64°; C7-C8-N10-C11 73°; C8-N10-C11-O12 4°; N10-C11-C13-C14 179° | 3.94 |
| 3 | C1-O2-C3-C4 80°; S6-C7-C8-C9 62°; C7-C8-N10-C11 -61°; C8-N10-C11-O12 0°; N10-C11-C13-C14 179° | 13.63 |
| 4 | C1-O2-C3-C4 76°; S6-C7-C8-C9 -64°; C7-C8-N10-C11 151°; C8-N10-C11-O12 -5°; N10-C11-C13-C14 179° | 14.16 |

### CO[C@H]1CCS[C@H]1/C=C\F

| conformer | shape | relative energy (kJ/mol) |
| --- | --- | --- |
| 1 | C1-O2-C3-C4 172°; S6-C7-C8-C9 -118° | 0.00 |
| 2 | C1-O2-C3-C4 76°; S6-C7-C8-C9 -116° | 7.48 |
| 3 | C1-O2-C3-C4 -47°; S6-C7-C8-C9 -110° | 15.20 |
| 4 | C1-O2-C3-C4 72°; S6-C7-C8-C9 32° | 17.03 |